## Acidities, calculated (isolated molecules, 298.15 K, from a machine-learned potential, ±2 kJ/mol)

### C#CC(C)CCC(F)(F)F

ion formed,atom,deprotonation enthalpy (kJ/mol)
[C-]#CC(C)CCC(F)(F)F,C,1558.4

### C=CC(CC(=O)O)CC(C=C)C(F)(F)F

ion formed,atom,deprotonation enthalpy (kJ/mol)
C=CC(CC(=O)[O-])CC(C=C)C(F)(F)F,O,1408.9
C=CC([CH-]C(=O)O)CC(C=C)C(F)(F)F,C,1487.6